# Bonds broken and formed (computed, gas phase, 298.15 K, bond dissociation enthalpies in kcal/mol, machine-learned potential, ±0.5 kcal/mol)

FC(F)(F)c1cn[nH]c1 + C (methane) → Cc1cn[nH]c1 + FC(F)F (fluoroform)
Broken: C-C in FC(F)(F)c1cn[nH]c1 117.6, C-H in C (methane) 104.7
Formed: C-C in Cc1cn[nH]c1 110.3, C-H in FC(F)F (fluoroform) 106.6
ΔH = 222.3 - 216.9 = 5.4 kcal/mol